Geometry of O=C(/C=C\B(O)O)CCc1ccccc1, C11H13BO3, calculated (isolated molecules, Å, at the energy minimum)

28
C11H13BO3
H -1.4289 2.7675 -0.2994
H 3.3659 0.9740 2.3629
B -3.1484 1.5317 -1.0524
C 2.4927 -0.3205 0.8936
C -1.6200 1.8055 -0.7664
H 3.3256 -0.2242 0.2077
C 2.5167 0.3558 2.1073
H -2.9732 -0.2663 -1.7000
C 1.4079 -1.1275 0.5474
H 0.6394 -2.6189 -0.7799
O -3.6752 0.3880 -1.5314
H -4.8830 2.3712 -0.9443
H 0.8980 -1.3447 -2.8652
C 1.4515 0.2334 2.9945
C 0.9391 -0.8169 -1.9135
O -3.9661 2.5852 -0.7571
H 2.3296 -2.2112 -1.0526
C -0.5141 1.0735 -1.0028
C 0.3690 -0.5720 2.6620
C 0.3490 -1.2472 1.4455
C -0.4402 -0.2666 -1.6322
H -0.4986 -1.8693 1.1874
H 1.6667 -0.0084 -1.9830
C 1.3538 -1.7957 -0.8001
H 0.4510 1.4767 -0.7177
O -1.4164 -0.9552 -1.8968
H -0.4605 -0.6756 3.3472
H 1.4687 0.7577 3.9392

Rotational constants (GHz): 0.945, 0.362, 0.302